**Computed conformers of FC(F)(F)N1CCCCCCC1 (gas phase, atoms numbered as in the SMILES, hydrogens last, ±0.4 kJ/mol)**

| conformer | shape | ΔE (kJ/mol) |
| --- | --- | --- |
| 1 | F1-C2-N5-C6 71° | 0.00 |
| 2 | F1-C2-N5-C6 168° | 10.68 |